Computed conformers of Nc1cc(CCC[C@@H]2C[C@@H]3CCCCOC[C@H]23)ncn1 (isolated molecules, atoms numbered as in the SMILES, hydrogens last, machine-learned potential, ±0.4 kJ/mol)

conformer  shape                                                                                        ΔE (kJ/mol)
1          H21-N1-C2-C3 -167°; C3-C4-C5-C6 110°; C4-C5-C6-C7 178°; C5-C6-C7-C8 -180°; C6-C7-C8-C9 178°  0.0
2          H21-N1-C2-C3 22°; C3-C4-C5-C6 -118°; C4-C5-C6-C7 62°; C5-C6-C7-C8 179°; C6-C7-C8-C9 -69°     0.5
3          H21-N1-C2-C3 -22°; C3-C4-C5-C6 117°; C4-C5-C6-C7 -63°; C5-C6-C7-C8 -178°; C6-C7-C8-C9 -180°  1.2
4          H21-N1-C2-C3 166°; C3-C4-C5-C6 78°; C4-C5-C6-C7 59°; C5-C6-C7-C8 60°; C6-C7-C8-C9 173°       3.0
5          H21-N1-C2-C3 166°; C3-C4-C5-C6 82°; C4-C5-C6-C7 64°; C5-C6-C7-C8 178°; C6-C7-C8-C9 -74°      4.1